Proton affinities, calculated (gas phase, 298.15 K, ±2 kJ/mol)

CC(CF)OC(=O)CCC(=O)O

| ion formed | atom | proton affinity (kJ/mol) |
| --- | --- | --- |
| CC(CF)OC(=[OH+])CCC(=O)O | O | 887.9 |

COC(C)(C)C[N+](=O)[O-]

| ion formed | atom | proton affinity (kJ/mol) |
| --- | --- | --- |
| C[OH+]C(C)(C)C[N+](=O)[O-] | O | 846.0 |